# Conformers of CC(C)(C)[C@@H]1CC[C@@](F)([C@@](C)(O)[C@@H]2CCNC2)S1, calculated (isolated molecules, atoms numbered as in the SMILES, hydrogens last, machine-learned potential, ±0.4 kJ/mol)

conformer	shape	ΔE (kJ/mol)
1	C1-C2-C5-C6 57°; C7-C8-C10-C11 -50°; C8-C10-O12-H36 49°; C8-C10-C13-C14 -71°	0.0
2	C1-C2-C5-C6 -62°; C7-C8-C10-C11 176°; C8-C10-O12-H36 -55°; C8-C10-C13-C14 -173°	2.8
3	C1-C2-C5-C6 -62°; C7-C8-C10-C11 66°; C8-C10-O12-H36 50°; C8-C10-C13-C14 -68°	5.2
4	C1-C2-C5-C6 60°; C7-C8-C10-C11 175°; C8-C10-O12-H36 -54°; C8-C10-C13-C14 -176°	6.0
5	C1-C2-C5-C6 179°; C7-C8-C10-C11 -46°; C8-C10-O12-H36 50°; C8-C10-C13-C14 78°	8.6